Isomers, computed (gas phase, 298.15 K)

C13H15BrO (±0.03 eV):

isomer: ΔH relative to the lowest isomer listed (eV)
O=C1CC[C@H](Br)C[C@H]1Cc1ccccc1: 0.000
O=C1CC[C@H](Cc2ccccc2)C[C@H]1Br: 0.098
COc1ccc([C@H]2CCC=C[C@@H]2Br)cc1: 1.026
C=C[C@H](Br)OC/C=C/c1ccc(C)cc1: 1.713
C#CCCC[C@H](Br)c1ccc(OC)cc1: 2.407

C13H20O2Si (±0.011 eV):

C=C[C@H](OC/C=C/c1ccco1)[Si](C)(C)C: 0.000
C=C[C@H](OC/C=C\c1ccco1)[Si](C)(C)C: 0.082

C3H8BNO3 (±0.008 eV):

OC[C@H]1C[N@@]1B(O)O: 0.000
OC[C@H]1C[N@]1B(O)O: 0.037

C11H13NS (±0.01 eV):

CS/N=C/C=C/c1ccc(C)cc1: 0.000
CS/N=C\C=C\c1ccc(C)cc1: 0.031
CS/N=C/C=C\c1ccc(C)cc1: 0.127
CS/N=C\C=C/c1ccc(C)cc1: 0.155